Relaxed molecules: computed positions (Å); atoms in the order of the SMILES, hydrogens last

Positions:
C1 -0.142 -4.763 -2.271
C2 0.256 -4.415 -0.859
O3 1.318 -4.758 -0.391
C4 -0.739 -3.609 -0.037
C5 -1.229 -2.385 -0.745
C6 -0.872 -1.139 -0.402
C7 -1.332 0.041 -1.106
C8 -1.009 1.317 -0.810
C9 -0.148 1.748 0.271
C10 0.113 3.042 0.475
O11 0.933 3.411 1.516
C12 1.178 4.744 1.672
C13 2.086 4.965 2.840
O14 0.718 5.591 0.958
H15 -0.126 -3.859 -2.881
H16 0.555 -5.487 -2.680
H17 -1.159 -5.155 -2.299
H18 -0.252 -3.350 0.902
H19 -1.580 -4.274 0.184
H20 -1.894 -2.524 -1.592
H21 -0.207 -1.009 0.445
H22 -1.992 -0.133 -1.948
H23 -1.423 2.103 -1.429
H24 0.298 1.020 0.936
H25 -0.272 3.856 -0.122
H26 1.633 4.550 3.737
H27 2.262 6.027 2.963
H28 3.026 4.445 2.672

Bonds of each atom but hydrogen, with their lengths:
C1: C2 1.508, H15 1.091, H16 1.085, H17 1.090
C2: C1 1.508, O3 1.210, C4 1.522
O3: C2 1.210
C4: C2 1.522, C5 1.497, H18 1.089, H19 1.095
C5: C4 1.497, C6 1.341, H20 1.086
C6: C5 1.341, C7 1.449, H21 1.085
C7: C6 1.449, C8 1.349, H22 1.084
C8: C7 1.349, C9 1.448, H23 1.083
C9: C8 1.448, C10 1.336, H24 1.082
C10: C9 1.336, O11 1.376, H25 1.080
O11: C10 1.376, C12 1.364
C12: O11 1.364, C13 1.496, O14 1.200
C13: C12 1.496, H26 1.087, H27 1.083, H28 1.087
O14: C12 1.200

Double bonds: C2=O3, C5=C6, C7=C8, C9=C10, C12=O14

SMILES: CC(=O)C/C=C/C=C\C=C\OC(C)=O

Positions:
C1 -1.292 2.586 1.329
Si2 -0.436 1.877 -0.169
C3 -1.456 2.156 -1.706
C4 1.251 2.645 -0.387
C5 -0.248 0.045 0.121
C6 -0.678 -0.688 1.201
C7 -0.394 -2.077 1.107
C8 0.258 -2.411 -0.049
C9 0.787 -3.754 -0.463
N10 2.194 -3.999 -0.144
S11 0.509 -1.010 -1.013
H12 -2.275 2.135 1.473
H13 -0.707 2.420 2.235
H14 -1.433 3.662 1.215
H15 -1.567 3.221 -1.917
H16 -2.453 1.727 -1.594
H17 -0.988 1.689 -2.573
H18 1.174 3.716 -0.580
H19 1.780 2.190 -1.226
H20 1.861 2.503 0.506
H21 -1.190 -0.241 2.042
H22 -0.660 -2.806 1.860
H23 0.659 -3.893 -1.536
H24 0.191 -4.523 0.029
H25 2.341 -3.862 0.848
H26 2.773 -3.311 -0.609

Bonds of each atom but hydrogen, with their lengths:
C1: Si2 1.865, H12 1.091, H13 1.091, H14 1.091
Si2: C1 1.865, C3 1.866, C4 1.866, C5 1.864
C3: Si2 1.866, H15 1.091, H16 1.091, H17 1.090
C4: Si2 1.866, H18 1.091, H19 1.091, H20 1.091
C5: Si2 1.864, C6 1.374, S11 1.724
C6: C5 1.374, C7 1.421, H21 1.081
C7: C6 1.421, C8 1.369, H22 1.081
C8: C7 1.369, C9 1.502, S11 1.719
C9: C8 1.502, N10 1.463, H23 1.090, H24 1.090
N10: C9 1.463, H25 1.012, H26 1.012
S11: C5 1.724, C8 1.719

Aromatic bonds: C5:C6, C5:S11, C6:C7, C7:C8, C8:S11

SMILES: C[Si](C)(C)c1ccc(CN)s1

Positions:
C1 -2.535 2.772 1.960
C2 -1.736 2.248 0.858
C3 -1.089 1.808 -0.061
C4 -0.297 1.281 -1.181
O5 -0.318 2.168 -2.296
C6 -0.854 -0.022 -1.678
C7 -0.415 -1.249 -1.379
C8 0.677 -1.602 -0.462
C9 0.946 -0.909 0.719
C10 2.008 -1.318 1.517
N11 2.803 -2.351 1.235
C12 2.529 -3.024 0.113
C13 1.491 -2.700 -0.748
H14 -1.908 3.290 2.683
H15 -3.281 3.473 1.590
H16 -3.054 1.964 2.473
H17 0.734 1.135 -0.844
H18 -0.183 3.058 -1.964
H19 -1.671 0.095 -2.378
H20 -0.888 -2.083 -1.882
H21 0.321 -0.087 1.038
H22 2.226 -0.788 2.436
H23 3.173 -3.867 -0.105
H24 1.324 -3.288 -1.640

Bonds of each atom but hydrogen, with their lengths:
C1: C2 1.459, H14 1.088, H15 1.088, H16 1.089
C2: C1 1.459, C3 1.207
C3: C2 1.207, C4 1.469
C4: C3 1.469, O5 1.425, C6 1.502, H17 1.094
O5: C4 1.425, H18 0.959
C6: C4 1.502, C7 1.337, H19 1.082
C7: C6 1.337, C8 1.469, H20 1.083
C8: C7 1.469, C9 1.395, C13 1.396
C9: C8 1.395, C10 1.390, H21 1.081
C10: C9 1.390, N11 1.334, H22 1.083
N11: C10 1.334, C12 1.337
C12: N11 1.337, C13 1.387, H23 1.083
C13: C8 1.396, C12 1.387, H24 1.081

Double bond: C6=C7
Triple bond: C2#C3
Aromatic bonds: C8:C9, C8:C13, C9:C10, C10:N11, N11:C12, C12:C13

SMILES: CC#C[C@H](O)/C=C\c1ccncc1